Calculated proton affinities (isolated molecules, 298.15 K, machine-learned potential, ±0.5 kcal/mol)

ON=Cc1ccns1:

| ion formed | atom | proton affinity (kcal/mol) |
| --- | --- | --- |
| ON=Cc1cc[nH+]s1 | N | 214.1 |
| [OH2+]N=Cc1ccns1 | O | 172.2 |

ON=Cc1ccoc1:

| ion formed | atom | proton affinity (kcal/mol) |
| --- | --- | --- |
| O[NH+]=Cc1ccoc1 | N | 208.4 |
| [OH2+]N=Cc1ccoc1 | O | 180.9 |

ON=Cc1ccsn1:

| ion formed | atom | proton affinity (kcal/mol) |
| --- | --- | --- |
| ON=Cc1ccs[nH+]1 | N | 212.3 |
| O[NH+]=Cc1ccsn1 | N | 211.8 |

ON=Cc1cnc[nH]1:

| ion formed | atom | proton affinity (kcal/mol) |
| --- | --- | --- |
| ON=Cc1c[nH+]c[nH]1 | N | 224.3 |
| O[NH+]=Cc1cnc[nH]1 | N | 206.8 |
| [OH2+]N=Cc1cnc[nH]1 | O | 177.3 |

ON=Cc1cncnc1CCCc1ccnc2ncnnc12:

| ion formed | atom | proton affinity (kcal/mol) |
| --- | --- | --- |
| ON=Cc1cnc[nH+]c1CCCc1ccnc2ncnnc12 | N | 231.1 |
| ON=Cc1cncnc1CCCc1ccnc2ncn[nH+]c12 | N | 226.8 |
| ON=Cc1c[nH+]cnc1CCCc1ccnc2ncnnc12 | N | 223.6 |
| ON=Cc1cncnc1CCCc1cc[nH+]c2ncnnc12 | N | 222.5 |
| ON=Cc1cncnc1CCCc1ccnc2nc[nH+]nc12 | N | 217.1 |
| ON=Cc1cncnc1CCCc1ccnc2[nH+]cnnc12 | N | 216.9 |
| O[NH+]=Cc1cncnc1CCCc1ccnc2ncnnc12 | N | 212.5 |

ON=Cc1cnco1:

| ion formed | atom | proton affinity (kcal/mol) |
| --- | --- | --- |
| ON=Cc1c[nH+]co1 | N | 210.0 |
| O[NH+]=Cc1cnco1 | N | 201.1 |
| [OH2+]N=Cc1cnco1 | O | 176.9 |

ON=Cc1cncs1:

| ion formed | atom | proton affinity (kcal/mol) |
| --- | --- | --- |
| ON=Cc1c[nH+]cs1 | N | 216.5 |
| [OH2+]N=Cc1cncs1 | O | 176.4 |

ON=Cc1cnno1:

| ion formed | atom | proton affinity (kcal/mol) |
| --- | --- | --- |
| ON=Cc1c[nH+]no1 | N | 193.5 |
| ON=Cc1cn[nH+]o1 | N | 187.9 |